Proton affinities of CC(=O)NCOc1cccc(C(C)=O)c1, calculated (gas phase, 298.15 K, ±3 kJ/mol)

{"ion_formed": "CC(=O)NCOc1cccc(C(C)=[OH+])c1", "atom": "O", "proton_affinity_kj_per_mol": 914}
{"ion_formed": "CC(=O)c1cccc(OCNC(C)=[OH+])c1", "atom": "O", "proton_affinity_kj_per_mol": 904}